## Calculated conformers (gas phase, atoms numbered as in the SMILES, hydrogens last, ±0.1 kcal/mol)

### O=C(Nc1nnno1)[C@H]1CSC[C@H](O)C[C@H]1S

conformer	shape	ΔE (kcal/mol)
1	O1-C2-N3-C4 177°; C2-N3-C4-N5 -177°; O1-C2-C9-C10 -28°; C12-C13-O14-H25 -65°; C15-C16-S17-H29 -177°	0.00
2	O1-C2-N3-C4 1°; C2-N3-C4-N5 -178°; O1-C2-C9-C10 -117°; C12-C13-O14-H25 -66°; C15-C16-S17-H29 -162°	0.45
3	O1-C2-N3-C4 -1°; C2-N3-C4-N5 178°; O1-C2-C9-C10 -33°; C12-C13-O14-H25 -62°; C15-C16-S17-H29 -180°	0.69
4	O1-C2-N3-C4 -170°; C2-N3-C4-N5 174°; O1-C2-C9-C10 -109°; C12-C13-O14-H25 66°; C15-C16-S17-H29 -166°	1.04
5	O1-C2-N3-C4 1°; C2-N3-C4-N5 -176°; O1-C2-C9-C10 -115°; C12-C13-O14-H25 -179°; C15-C16-S17-H29 -165°	1.11

### O=C(Nc1nnno1)[C@H]1CSC[C@@H](O)C[C@H]1S

conformer	shape	ΔE (kcal/mol)
1	O1-C2-N3-C4 -174°; C2-N3-C4-N5 -8°; O1-C2-C9-C10 -50°; C12-C13-O14-H25 -60°; C15-C16-S17-H29 -174°	0.00
2	O1-C2-N3-C4 -3°; C2-N3-C4-N5 -175°; O1-C2-C9-C10 -15°; C12-C13-O14-H25 61°; C15-C16-S17-H29 -175°	1.71
3	O1-C2-N3-C4 -177°; C2-N3-C4-N5 -5°; O1-C2-C9-C10 -100°; C12-C13-O14-H25 80°; C15-C16-S17-H29 53°; hydrogen bond O14-H···O1 2.06 Å	2.39
4	O1-C2-N3-C4 -166°; C2-N3-C4-N5 -8°; O1-C2-C9-C10 -110°; C12-C13-O14-H25 -175°; C15-C16-S17-H29 57°	2.73
5	O1-C2-N3-C4 -177°; C2-N3-C4-N5 -1°; O1-C2-C9-C10 -102°; C12-C13-O14-H25 69°; C15-C16-S17-H29 -161°	3.07

### O=C(Nc1nnno1)N[C@H]1CNCC[C@H]2CCCN[C@H]21

conformer	shape	ΔE (kcal/mol)
1	O1-C2-N3-C4 179°; C2-N3-C4-N5 0°; O1-C2-N9-C10 1°; C2-N9-C10-C11 151°; C14 on C15 axial; C10 on C20 equatorial; hydrogen bond N9-H···N5 1.98 Å	0.00
2	O1-C2-N3-C4 -178°; C2-N3-C4-N5 -2°; O1-C2-N9-C10 -2°; C2-N9-C10-C11 -66°; C14 on C15 axial; C10 on C20 equatorial; hydrogen bond N9-H···N5 1.96 Å; hydrogen bond N19-H···O1 2.05 Å	0.26
3	O1-C2-N3-C4 -177°; C2-N3-C4-N5 -3°; O1-C2-N9-C10 -1°; C2-N9-C10-C11 -50°; C14 on C15 axial; C10 on C20 equatorial; hydrogen bond N9-H···N5 1.97 Å; hydrogen bond N19-H···O1 2.10 Å	3.63
4	O1-C2-N3-C4 178°; C2-N3-C4-N5 -180°; O1-C2-N9-C10 -5°; C2-N9-C10-C11 -67°; C14 on C15 axial; C10 on C20 equatorial; hydrogen bond N19-H···O1 2.04 Å	3.66
5	O1-C2-N3-C4 179°; C2-N3-C4-N5 1°; O1-C2-N9-C10 0°; C2-N9-C10-C11 121°; C14 on C15 equatorial; C10 on C20 axial; hydrogen bond N9-H···N5 2.02 Å	3.69